**Computed vibrations (gas phase, harmonic)**

COC(=O)[C@@H]1CCCC[C@@H]1F, C8H13FO2

Frequencies (harmonic, cm-1): 44, 79, 123, 155, 160, 188, 223, 294, 317, 329, 383, 454, 477, 524, 622, 698, 777, 804, 841, 869, 910, 922, 932, 989, 1019, 1055, 1066, 1095, 1097, 1147, 1184, 1186, 1210, 1221, 1245, 1278, 1287, 1334, 1343, 1365, 1376, 1384, 1397, 1404, 1419, 1479, 1480, 1494, 1496, 1496, 1508, 1509, 1801, 3016, 3029, 3035, 3045, 3062, 3066, 3085, 3090, 3096, 3098, 3111, 3149, 3179
Zero-point energy: 5.613 eV
Entropy at 298.15 K (vibrations below 60 cm^-1 counted as 60): 427.2 J/(mol K)
Rotational constants (GHz): 2.190, 0.726, 0.630

COC(=O)[C@@H]1CCCC[C@H]1F, C8H13FO2

Frequencies (harmonic, cm-1): 28, 88, 113, 156, 164, 212, 228, 270, 328, 335, 409, 427, 458, 478, 548, 738, 760, 810, 858, 874, 915, 923, 974, 988, 1052, 1060, 1083, 1089, 1123, 1157, 1165, 1186, 1210, 1231, 1241, 1279, 1284, 1324, 1350, 1367, 1370, 1384, 1390, 1404, 1430, 1480, 1494, 1495, 1496, 1501, 1508, 1512, 1792, 3026, 3032, 3038, 3040, 3062, 3067, 3077, 3085, 3090, 3094, 3102, 3150, 3181
Zero-point energy: 5.616 eV
Entropy at 298.15 K (vibrations below 60 cm^-1 counted as 60): 427.4 J/(mol K)
Rotational constants (GHz): 1.983, 0.719, 0.602